Bond dissociation enthalpy by substituent, calculated (isolated molecules, 298.15 K, machine-learned potential, ±0.03 eV):

{"substituent": "benzyl", "molecule": "CC(=O)CC(O)CCc1ccccc1", "product": "CC(=O)C[CH]CCc1ccccc1 + [OH]", "bond_dissociation_enthalpy_ev": 4.205}
{"substituent": "methyl", "molecule": "CCC(O)CC(C)=O", "product": "CC[CH]CC(C)=O + [OH]", "bond_dissociation_enthalpy_ev": 4.277}
{"substituent": "hydroxymethyl", "molecule": "CC(=O)CC(O)CCO", "product": "CC(=O)C[CH]CCO + [OH]", "bond_dissociation_enthalpy_ev": 4.220}
{"substituent": "bromo", "molecule": "CC(=O)CC(O)CBr", "product": "CC(=O)C[CH]CBr + [OH]", "bond_dissociation_enthalpy_ev": 4.125}
{"substituent": "hydroxy", "molecule": "CC(=O)CC(O)CO", "product": "CC(=O)C[CH]CO + [OH]", "bond_dissociation_enthalpy_ev": 4.263}